**Computed geometry (gas phase, Å, at the energy minimum)**

24
C8H12ClNOS
H -1.798 -1.694 -0.367
C -1.069 -1.878 0.421
H 0.979 -1.483 0.904
C -1.702 0.459 1.622
H 1.753 1.880 -0.512
H -2.035 0.974 2.520
C 0.235 0.290 -0.048
Cl -0.273 2.703 1.223
N 2.633 0.044 -0.257
H -0.952 -2.955 0.527
H 0.389 0.629 2.076
H -0.899 1.793 -1.196
C 1.628 0.823 -0.293
H -0.666 -1.022 -2.388
O 3.811 0.753 -0.531
C -0.293 0.898 1.272
C -0.939 0.019 -2.285
H -2.389 0.699 0.810
C -0.605 0.751 -1.224
H -1.503 0.460 -3.095
C 0.276 -1.239 0.109
S -1.751 -1.305 1.991
H 4.482 0.070 -0.475
H 0.688 -1.668 -0.805
SMILES: C=C[C@]1(/C=N/O)CCSC[C@@H]1Cl